Computed bonds broken and formed (gas phase, 298.15 K, bond dissociation enthalpies in kcal/mol, machine-learned potential, ±0.5 kcal/mol)

CCc1ccc(C=O)o1 + hydrogen sulfide (S) → CCc1ccc(S)o1 + formaldehyde (C=O): ΔH 14.9 kcal/mol
  broken: C-C in CCc1ccc(C=O)o1 107.0, S-H in hydrogen sulfide (S) 90.9
  formed: C-S in CCc1ccc(S)o1 94.9, C-H in formaldehyde (C=O) 88.1

NC(=O)C1CCCCO1 + chloromethane (CCl) → CC(=O)C1CCCCO1 + NCl: ΔH 38.8 kcal/mol
  broken: C-N in NC(=O)C1CCCCO1 102.4, C-Cl in chloromethane (CCl) 83.6
  formed: C-C in CC(=O)C1CCCCO1 85.9, N-Cl in NCl 61.3

CCCC=CS(C)(=O)=O + hydrogen bromide (Br) → CC(Br)CC=CS(C)(=O)=O + hydrogen ([H][H]): ΔH 10.9 kcal/mol
  broken: C-H in CCCC=CS(C)(=O)=O 99.1, Br-H in hydrogen bromide (Br) 87.2
  formed: C-Br in CC(Br)CC=CS(C)(=O)=O 71.3, H-H in hydrogen ([H][H]) 104.1